Computed enthalpies of homolysis of C#CCC=CCCC (gas phase, 298.15 K, from a machine-learned potential, ±0.02 eV)

| bond | radicals formed | enthalpy of homolysis (eV) |
| --- | --- | --- |
| C-H | [C]#CCC=CCCC + [H] (hydrogen atom) | 5.780 |
| C-C | [C]#C + [CH2]C=CCCC | 4.776 |
| C-H | C#CC[C]=CCCC + [H] (hydrogen atom) | 4.759 |
| C-H | C#CCC=[C]CCC + [H] (hydrogen atom) | 4.719 |
| C-C | [CH]=CCC#C + [CH2]CC | 4.409 |
| C-H | C#CCC=CCC[CH2] + [H] (hydrogen atom) | 4.395 |
| C-H | C#CCC=CC[CH]C + [H] (hydrogen atom) | 4.295 |
| C-C | C#CCC=CC[CH2] + [CH3] (methyl radical) | 3.892 |
| C-C | C#C[CH2] + [CH]=CCCC | 3.890 |
| C-H | C#CCC=C[CH]CC + [H] (hydrogen atom) | 3.726 |
| C-H | C#C[CH]C=CCCC + [H] (hydrogen atom) | 3.404 |
| C-C | C#CCC=C[CH2] + [CH2]C (ethyl radical) | 3.228 |